Calculated vibrations of CSc1cc(C(C)(C)C)no1, C8H13NOS (gas phase, harmonic)

Harmonic vibrations (cm^-1): 15, 37, 91, 130, 162, 198, 222, 245, 272, 285, 294, 324, 352, 378, 453, 472, 503, 613, 649, 727, 733, 789, 844, 913, 952, 960, 967, 983, 985, 996, 1004, 1050, 1054, 1097, 1205, 1250, 1259, 1289, 1363, 1400, 1404, 1430, 1445, 1472, 1482, 1484, 1491, 1491, 1491, 1506, 1510, 1530, 1597, 3030, 3032, 3041, 3064, 3108, 3111, 3114, 3116, 3119, 3130, 3160, 3170, 3277
Zero-point energy: 522.3 kJ/mol
Entropy at 298.15 K (vibrations below 60 cm^-1 counted as 60): 457.5 J/(mol K)
Rotational constants (GHz): 2.504, 0.479, 0.445